Computed electron affinities of radicals (gas phase, 298.15 K, machine-learned potential, ±0.5 kcal/mol):

radical: anion; electron affinity (kcal/mol)
- CSCO[CH]S(C)(=O)=O: CSCO[CH-]S(C)(=O)=O; 46.0
- CC(C[S])C1CC1: CC(C[S-])C1CC1; 47.0
- [CH2]S(=O)(=O)COCSC: [CH2-]S(=O)(=O)COCSC; 56.6
- O=C1[CH]C(O)CN1Cl: O=C1[CH-]C(O)CN1Cl; 57.3
- [O]C1CC(=O)N(Cl)C1: O=C1CC([O-])CN1Cl; 64.6
- [O]c1ccncc1C=O: O=Cc1cnccc1[O-]; 82.9